## Computed enthalpies of homolysis (gas phase, 298.15 K, some bonds left out, machine-learned potential, ±0.02 eV)

### C1COC2NCC2C1

| bond | radicals formed | enthalpy of homolysis (eV) |
| --- | --- | --- |
| C-H | C1COC2NC[C]2C1 + [H] (hydrogen atom) | 4.392 |
| C-H | [CH]1COC2NCC2C1 + [H] (hydrogen atom) | 4.237 |
| N-H | C1COC2[N]CC2C1 + [H] (hydrogen atom) | 4.227 |
| C-H | C1CO[C]2NCC2C1 + [H] (hydrogen atom) | 4.200 |
| C-H | [CH]1CCOC2NCC12 + [H] (hydrogen atom) | 4.192 |
| C-H | [CH]1CCC2CNC2O1 + [H] (hydrogen atom) | 4.096 |
| C-H | [CH]1NC2OCCCC12 + [H] (hydrogen atom) | 4.090 |

### C1COC2NCNC2C1

| bond | radicals formed | enthalpy of homolysis (eV) |
| --- | --- | --- |
| C-H | [CH]1COC2NCNC2C1 + [H] (hydrogen atom) | 4.327 |
| C-H | [CH]1CCOC2NCNC12 + [H] (hydrogen atom) | 4.308 |
| N-H | C1COC2[N]CNC2C1 + [H] (hydrogen atom) | 4.199 |
| C-H | [CH]1CCC2NCNC2O1 + [H] (hydrogen atom) | 4.160 |
| C-H | C1CO[C]2NCNC2C1 + [H] (hydrogen atom) | 4.141 |
| C-H | C1COC2NCN[C]2C1 + [H] (hydrogen atom) | 3.998 |
| N-H | C1COC2NC[N]C2C1 + [H] (hydrogen atom) | 3.927 |
| C-H | [CH]1NC2CCCOC2N1 + [H] (hydrogen atom) | 3.897 |

### C1COC2NCOC2C1

| bond | radicals formed | enthalpy of homolysis (eV) |
| --- | --- | --- |
| C-H | [CH]1COC2NCOC2C1 + [H] (hydrogen atom) | 4.345 |
| C-H | [CH]1CCOC2NCOC12 + [H] (hydrogen atom) | 4.324 |
| C-H | [CH]1CCC2OCNC2O1 + [H] (hydrogen atom) | 4.172 |
| C-H | C1CO[C]2NCOC2C1 + [H] (hydrogen atom) | 4.170 |
| N-H | C1COC2[N]COC2C1 + [H] (hydrogen atom) | 4.156 |
| C-H | C1COC2NCO[C]2C1 + [H] (hydrogen atom) | 4.109 |
| C-H | [CH]1NC2OCCCC2O1 + [H] (hydrogen atom) | 3.985 |

### C1COC2OCC2C1

| bond | radicals formed | enthalpy of homolysis (eV) |
| --- | --- | --- |
| C-H | C1COC2OC[C]2C1 + [H] (hydrogen atom) | 4.387 |
| C-H | C1CO[C]2OCC2C1 + [H] (hydrogen atom) | 4.211 |
| C-H | [CH]1COC2OCC2C1 + [H] (hydrogen atom) | 4.209 |
| C-H | [CH]1OC2OCCCC12 + [H] (hydrogen atom) | 4.191 |
| C-H | [CH]1CCOC2OCC12 + [H] (hydrogen atom) | 4.165 |
| C-H | [CH]1CCC2COC2O1 + [H] (hydrogen atom) | 4.113 |

### C1COC2OCNC2C1

| bond | radicals formed | enthalpy of homolysis (eV) |
| --- | --- | --- |
| C-H | [CH]1COC2OCNC2C1 + [H] (hydrogen atom) | 4.230 |
| C-H | [CH]1CCOC2OCNC12 + [H] (hydrogen atom) | 4.163 |
| C-H | C1CO[C]2OCNC2C1 + [H] (hydrogen atom) | 4.159 |
| C-H | [CH]1CCC2NCOC2O1 + [H] (hydrogen atom) | 4.066 |
| C-H | [CH]1NC2CCCOC2O1 + [H] (hydrogen atom) | 4.062 |
| C-H | C1COC2OCN[C]2C1 + [H] (hydrogen atom) | 4.036 |
| N-H | C1COC2OC[N]C2C1 + [H] (hydrogen atom) | 3.917 |

### C1COC2SC2C1

| bond | radicals formed | enthalpy of homolysis (eV) |
| --- | --- | --- |
| C-H | C1CO[C]2SC2C1 + [H] (hydrogen atom) | 4.305 |
| C-H | [CH]1COC2SC2C1 + [H] (hydrogen atom) | 4.247 |
| C-H | C1COC2S[C]2C1 + [H] (hydrogen atom) | 4.155 |
| C-H | [CH]1CCC2SC2O1 + [H] (hydrogen atom) | 4.095 |

### C1COC2SCCC2C1

| bond | radicals formed | enthalpy of homolysis (eV) |
| --- | --- | --- |
| C-H | [CH]1COC2SCCC2C1 + [H] (hydrogen atom) | 4.346 |
| C-H | [CH]1CSC2OCCCC12 + [H] (hydrogen atom) | 4.265 |
| C-H | [CH]1CCOC2SCCC12 + [H] (hydrogen atom) | 4.255 |
| C-H | C1COC2SCC[C]2C1 + [H] (hydrogen atom) | 4.238 |
| C-H | [CH]1CCC2CCSC2O1 + [H] (hydrogen atom) | 4.183 |
| C-H | C1CO[C]2SCCC2C1 + [H] (hydrogen atom) | 4.002 |
| C-H | [CH]1CC2CCCOC2S1 + [H] (hydrogen atom) | 3.961 |

### C1COCCCSC1

| bond | radicals formed | enthalpy of homolysis (eV) |
| --- | --- | --- |
| C-H | [CH]1CCSCCCO1 + [H] (hydrogen atom) | 4.268 |
| C-H | [CH]1COCCCSC1 + [H] (hydrogen atom) | 4.160 |
| C-H | [CH]1CCOCCCS1 + [H] (hydrogen atom) | 3.928 |